Computed positions (Å) and forces (eV/Å, ±0.009), one bond to hydrogen stretched or pressed. Atoms in the order of the SMILES, hydrogens last

molecule,bond,relaxed length (Å),length (Å),"force on H, away from its neighbour (eV/Å)",energy above the relaxed shape (eV)
C=C[C@H](OC)O/C=C/Br,C7–H17,1.081,0.951,6.686,0.381

# C=C[C@H](OC)O/C=C/Br

atom,x (Å),y (Å),z (Å),Fx (eV/Å),Fy (eV/Å),Fz (eV/Å)
C1,0.983,0.236,2.390,-0.009,0.000,0.002
C2,0.231,-0.588,1.668,-0.002,0.017,-0.007
C3,0.401,-0.812,0.196,-0.018,-0.011,-0.015
O4,1.321,0.087,-0.313,0.000,0.021,0.012
C5,1.684,-0.196,-1.656,-0.004,0.024,-0.018
O6,-0.855,-0.728,-0.483,-0.020,-0.147,-0.038
C7,-1.467,0.486,-0.384,-3.389,-4.700,-2.807
C8,-2.690,0.655,-0.876,-0.048,-0.091,-0.044
Br9,-3.540,2.328,-0.779,0.012,0.000,0.004
H10,1.779,0.805,1.934,-0.005,-0.001,0.002
H11,0.811,0.353,3.450,0.003,0.001,-0.002
H12,-0.569,-1.161,2.119,0.005,-0.002,0.001
H13,0.711,-1.841,-0.010,0.000,0.004,0.004
H14,0.827,-0.099,-2.323,0.008,-0.007,0.003
H15,2.445,0.527,-1.931,-0.005,-0.012,0.003
H16,2.092,-1.206,-1.738,0.003,-0.004,-0.003
H17,-0.974,1.187,0.029,3.485,4.905,2.915
H18,-3.260,-0.126,-1.350,-0.016,0.003,-0.012